Calculated geometry and vibrations (isolated molecules, Å, at the energy minimum)

**CN(C)CCCCCBr, C7H16BrN**

Vibrational wavenumbers, cm⁻¹: 30, 47, 69, 97, 183, 194, 234, 256, 273, 330, 352, 396, 430, 458, 568, 588, 736, 787, 826, 893, 927, 965, 1028, 1044, 1069, 1076, 1102, 1120, 1127, 1144, 1176, 1218, 1232, 1279, 1297, 1313, 1318, 1342, 1348, 1393, 1410, 1424, 1442, 1471, 1476, 1486, 1489, 1494, 1496, 1502, 1512, 1514, 1520, 2916, 2933, 2939, 3023, 3036, 3042, 3056, 3067, 3074, 3080, 3085, 3093, 3099, 3122, 3130, 3164
Zero-point energy: 142.0 kcal/mol
Entropy at 298.15 K (vibrations below 60 cm^-1 counted as 60): 448.6 J/(mol K)
Rotational constants (GHz): 3.017, 0.331, 0.322

25
C7H16BrN
C -2.7040 0.2676 -0.4556
H 2.2621 -2.4914 -2.1272
H 0.8546 -0.9041 0.9745
Br 4.1349 -2.0090 -0.5989
H -3.3739 -0.5139 -0.1012
H -0.8541 0.3184 2.3112
C 0.8310 1.1803 0.4391
C 1.4560 -0.2094 0.3840
N -1.4715 0.2397 0.3093
H -0.9728 2.2706 -0.0131
H -3.2271 1.2337 -0.3732
H 2.4471 -0.1704 0.8383
H 2.1004 -0.0376 -1.6699
H -2.2000 1.4114 1.9282
H 0.5708 -0.8837 -1.4506
H -0.4815 1.1333 -1.2632
H 1.4722 1.8900 -0.0899
H 0.7971 1.5200 1.4756
C -1.7610 0.4224 1.7197
H -2.4656 -0.3408 2.0457
H 1.8053 -2.8250 -0.4449
H -2.4877 0.0857 -1.5074
C 2.2534 -2.0984 -1.1163
C -0.5584 1.2615 -0.1820
C 1.5727 -0.7510 -1.0322

**CN(C)CCCCCC#N, C8H16N2**

Vibrational wavenumbers, cm⁻¹: 33, 51, 71, 94, 185, 190, 207, 255, 268, 310, 336, 371, 395, 414, 434, 553, 589, 732, 793, 828, 864, 912, 936, 986, 1034, 1050, 1069, 1102, 1105, 1121, 1130, 1171, 1180, 1227, 1254, 1293, 1310, 1315, 1340, 1349, 1367, 1394, 1410, 1425, 1443, 1471, 1481, 1484, 1491, 1495, 1501, 1504, 1512, 1514, 1520, 2296, 2921, 2936, 2942, 3032, 3038, 3042, 3057, 3061, 3073, 3075, 3083, 3086, 3101, 3110, 3121, 3130
Zero-point energy: 147.2 kcal/mol
Entropy at 298.15 K (vibrations below 60 cm^-1 counted as 60): 448.6 J/(mol K)
Rotational constants (GHz): 2.941, 0.523, 0.498

26
C8H16N2
H 1.9283 0.1512 -2.5623
H -1.2453 -0.1193 2.2907
H -3.1134 1.0278 -0.6201
C 2.5679 -0.1852 -1.7458
C -0.1911 -1.2606 0.7965
H 3.3997 0.5145 -1.6727
C -0.6268 0.0707 1.3968
N -1.3304 0.9270 0.4530
H -2.1516 2.1980 1.9514
H -3.2631 0.1813 0.9339
H -0.1233 -0.7200 -1.2851
H 1.4687 0.7891 -0.2027
H 0.2523 0.6206 1.7381
C -2.6060 0.3520 0.0662
H -2.0411 2.8852 0.3185
C 3.1114 -1.4964 -2.1035
H -1.0562 -1.9116 0.6615
H -0.5783 2.6854 1.2897
C -1.5390 2.2391 1.0368
N 3.5320 -2.5427 -2.3590
C 1.7759 -0.2302 -0.4376
H -2.4580 -0.5978 -0.4431
H 0.8540 -2.1208 -0.8658
C 0.5508 -1.1270 -0.5286
H 0.4507 -1.7593 1.5267
H 2.4320 -0.5710 0.3666

**CN(C)CCCCCC(=O)O, C8H17NO2**

Vibrational wavenumbers, cm⁻¹: 45, 81, 101, 120, 165, 196, 221, 243, 265, 283, 319, 328, 392, 411, 426, 532, 566, 603, 619, 740, 801, 829, 858, 889, 925, 938, 991, 1015, 1061, 1070, 1097, 1102, 1113, 1127, 1178, 1180, 1218, 1252, 1276, 1297, 1300, 1312, 1334, 1341, 1357, 1375, 1391, 1410, 1423, 1446, 1467, 1474, 1490, 1497, 1502, 1505, 1513, 1515, 1519, 1522, 1808, 2961, 2973, 2976, 3038, 3042, 3046, 3057, 3067, 3070, 3085, 3088, 3092, 3095, 3102, 3129, 3139, 3304
Zero-point energy: 158.2 kcal/mol
Entropy at 298.15 K (vibrations below 60 cm^-1 counted as 60): 450.8 J/(mol K)
Rotational constants (GHz): 1.500, 0.753, 0.591

28
C8H17NO2
O -0.9787 3.4441 -1.7824
H 0.2280 0.7471 -0.9991
H -1.8706 2.8301 0.5740
C -0.4026 1.3901 1.2481
C -0.8136 2.6030 0.4293
H -1.1220 -1.8118 -1.1027
H -0.0514 -1.4601 -2.4588
H -0.2694 3.4908 0.7534
H -1.5865 0.1379 -0.0389
C -0.7079 -1.1475 1.4357
H 0.6318 1.1370 1.0100
H 2.5389 -2.0296 -1.0186
H -1.3969 -1.9513 1.1715
H -0.5937 -1.1887 2.5211
H 0.2621 -2.8739 -1.4260
H 2.7293 -0.3632 -0.4344
C -1.3166 0.1884 1.0178
H 0.9352 -2.4610 0.9175
H -0.4089 1.6547 2.3072
C 0.6646 -1.4000 0.8139
H -2.2538 0.3431 1.5559
C 2.1175 -1.0164 -1.0544
C -0.6033 2.5437 -1.0785
H 2.1584 -0.6565 -2.0808
O 0.0389 1.4967 -1.6127
H 1.4209 -0.8298 1.3543
C -0.0875 -1.8328 -1.4370
N 0.7375 -0.9842 -0.5855